# Bond dissociation enthalpies (calculated, isolated molecules, 298.15 K, machine-learned potential, ±1.9 kJ/mol)

## COC=CCC(C)C

bond: radicals formed | bond dissociation enthalpy (kJ/mol)
C-O: methyl radical, [CH3] + CC(C)CC=C[O] | 251
C-C: [CH2]C=COC + isopropyl radical, C[CH]C | 305
C-H: COC=C[CH]C(C)C + hydrogen atom, [H] | 362
C-C: C[CH]CC=COC + methyl radical, [CH3] | 371
C-H: COC=CC[C](C)C + hydrogen atom, [H] | 407
C-H: [CH2]OC=CCC(C)C + hydrogen atom, [H] | 410
C-O: methoxy radical, C[O] + [CH]=CCC(C)C | 420
C-C: [CH]=COC + [CH2]C(C)C | 425
C-H: [CH2]C(C)CC=COC + hydrogen atom, [H] | 425
C-H: CO[C]=CCC(C)C + hydrogen atom, [H] | 457
C-H: COC=[C]CC(C)C + hydrogen atom, [H] | 458

## COC=CCC(N)=O

C-O: methyl radical, [CH3] + NC(=O)CC=C[O] | 247
C-C: [CH2]C=COC + N[C]=O | 304
C-H: COC=C[CH]C(N)=O + hydrogen atom, [H] | 338
C-H: [CH2]OC=CCC(N)=O + hydrogen atom, [H] | 409
C-C: [CH]=COC + [CH2]C(N)=O | 413
C-N: COC=CC[C]=O + amino radical, [NH2] | 414
C-O: methoxy radical, C[O] + [CH]=CCC(N)=O | 424
C-H: CO[C]=CCC(N)=O + hydrogen atom, [H] | 458
C-H: COC=[C]CC(N)=O + hydrogen atom, [H] | 460
N-H: COC=CCC([NH])=O + hydrogen atom, [H] | 472

## COC=CCC1CC1

C-O: methyl radical, [CH3] + [O]C=CCC1CC1 | 252
C-C: [CH2]C=COC + [CH]1CC1 | 348
C-H: COC=C[CH]C1CC1 + hydrogen atom, [H] | 353
C-H: [CH2]OC=CCC1CC1 + hydrogen atom, [H] | 410
C-C: [CH]=COC + [CH2]C1CC1 | 412
C-O: methoxy radical, C[O] + [CH]=CCC1CC1 | 420
C-H: COC=CC[C]1CC1 + hydrogen atom, [H] | 446
C-H: COC=CCC1[CH]C1 + hydrogen atom, [H] | 455
C-H: CO[C]=CCC1CC1 + hydrogen atom, [H] | 459
C-H: COC=[C]CC1CC1 + hydrogen atom, [H] | 460

## COC=CCCC#N

C-O: methyl radical, [CH3] + N#CCCC=C[O] | 258
C-C: [CH2]C=COC + [CH2]C#N | 287
C-H: COC=C[CH]CC#N + hydrogen atom, [H] | 362
C-H: COC=CC[CH]C#N + hydrogen atom, [H] | 391
C-H: [CH2]OC=CCCC#N + hydrogen atom, [H] | 413
C-O: methoxy radical, C[O] + [CH]=CCCC#N | 421
C-C: [CH]=COC + [CH2]CC#N | 431
C-H: CO[C]=CCCC#N + hydrogen atom, [H] | 454
C-H: COC=[C]CCC#N + hydrogen atom, [H] | 464
C-C: [CH2]CC=COC + [C]#N | 510

## COC=CCCc1ccccc1

C-O: methyl radical, [CH3] + [O]C=CCCc1ccccc1 | 253
C-C: [CH2]C=COC + benzyl radical, [CH2]c1ccccc1 | 262
C-H: COC=C[CH]Cc1ccccc1 + hydrogen atom, [H] | 361
C-H: COC=CC[CH]c1ccccc1 + hydrogen atom, [H] | 372
C-H: [CH2]OC=CCCc1ccccc1 + hydrogen atom, [H] | 411
C-O: methoxy radical, C[O] + [CH]=CCCc1ccccc1 | 421
C-C: [CH]=COC + [CH2]Cc1ccccc1 | 427
C-C: [CH2]CC=COC + phenyl radical, [c]1ccccc1 | 432
C-H: CO[C]=CCCc1ccccc1 + hydrogen atom, [H] | 452
C-H: COC=[C]CCc1ccccc1 + hydrogen atom, [H] | 461
C-H: COC=CCCc1[c]cccc1 + hydrogen atom, [H] | 470
C-H: COC=CCCc1c[c]ccc1 + hydrogen atom, [H] | 470
C-H: COC=CCCc1cc[c]cc1 + hydrogen atom, [H] | 472

## COC=CCN(C)C

C-O: methyl radical, [CH3] + CN(C)CC=C[O] | 257
C-N: [CH2]C=COC + C[N]C | 272
C-N: C[N]CC=COC + methyl radical, [CH3] | 333
C-H: COC=C[CH]N(C)C + hydrogen atom, [H] | 345
C-H: [CH2]N(C)CC=COC + hydrogen atom, [H] | 392
C-C: [CH]=COC + [CH2]N(C)C | 392
C-H: [CH2]OC=CCN(C)C + hydrogen atom, [H] | 411
C-O: methoxy radical, C[O] + [CH]=CCN(C)C | 422
C-H: CO[C]=CCN(C)C + hydrogen atom, [H] | 460
C-H: COC=[C]CN(C)C + hydrogen atom, [H] | 462

## COC=CCOC(C)=O

C-O: methyl radical, [CH3] + CC(=O)OCC=C[O] | 264
C-O: [CH2]C=COC + CC([O])=O | 311
C-H: COC=C[CH]OC(C)=O + hydrogen atom, [H] | 358
C-C: COC=CCO[C]=O + methyl radical, [CH3] | 392
C-H: [CH2]C(=O)OCC=COC + hydrogen atom, [H] | 412
C-H: [CH2]OC=CCOC(C)=O + hydrogen atom, [H] | 413
C-O: COC=CC[O] + acetyl radical, C[C]=O | 421
C-C: [CH]=COC + [CH2]OC(C)=O | 426
C-O: methoxy radical, C[O] + [CH]=CCOC(C)=O | 426
C-H: CO[C]=CCOC(C)=O + hydrogen atom, [H] | 462
C-H: COC=[C]COC(C)=O + hydrogen atom, [H] | 468

## COC=CCS

C-S: [CH2]C=COC + sulfanyl radical, [SH] | 251
C-O: methyl radical, [CH3] + [O]C=CCS | 252
C-H: COC=C[CH]S + hydrogen atom, [H] | 349
S-H: COC=CC[S] + hydrogen atom, [H] | 367
C-C: [CH]=COC + [CH2]S | 401
C-H: [CH2]OC=CCS + hydrogen atom, [H] | 411
C-O: methoxy radical, C[O] + [CH]=CCS | 422
C-H: CO[C]=CCS + hydrogen atom, [H] | 459
C-H: COC=[C]CS + hydrogen atom, [H] | 460